**Calculated reaction thermochemistry (gas phase, 298.15 K, machine-learned potential, ±0.6 kcal/mol)**

| reaction | reaction enthalpy (kcal/mol) |
| --- | --- |
| CCCCCF + ClCl = FCCCCCCl + Cl | -28.8 |
| CCCCCF + C = CCCC + CCF | 2.5 |
| CCCC(F)COC + C = CCCC + COCCF | 7.5 |
| CCCC(F)COC + ClCl = CCCC(F)(Cl)COC + Cl | -32.4 |
| ClC1CS1 + O = OC1CS1 + Cl | 1.3 |
| ClC1CS1 + OO = O=S1CC1Cl + O | -48.3 |
| CCc1ccc(C)cc1 + ClCl = CCc1ccc(C)cc1Cl + Cl | -30.3 |
| CCc1ccc(C)cc1 + ClCl = CCc1ccc(C)c(Cl)c1 + Cl | -30.6 |
| NCCNC(=O)OCO + ClCl = NCCNC(=O)OC(O)Cl + Cl | -29.0 |
| NCCNC(=O)OCO = NCCNC(=O)OC=O + [H][H] | 14.3 |
| N#CCC=CO + C = C=CO + CCC#N | 2.6 |
| N#CCC=CO + Br = N#CCC(Br)CO | -14.2 |
| C#CCC(C)OC(C)=O + C = C#CCC(C)OC=O + CC | 10.0 |
| C#CCC(C)OC(C)=O + ClCl = C#CCC(C)(Cl)OC(C)=O + Cl | -28.5 |
| CSc1ccc(C=O)s1 + C#N = CSc1ccc(C(O)C#N)s1 | -6.3 |
| CSc1ccc(C=O)s1 + ClCl = CSc1sc(C=O)cc1Cl + Cl | -26.9 |
| CB(C)CC=O + CN = CN=CCB(C)C + O | -4.1 |
| CB(C)CC=O + C = C=O + CCB(C)C | 13.2 |
| C#CC1CCCCC1C + ClCl = C#CC1CCCCC1(C)Cl + Cl | -32.7 |
| C#CC1CCCCC1C + ClCl = C#CC1CCCC(Cl)C1C + Cl | -31.5 |
| CC(=O)N1CCOCC1 + ClCl = O=C(CCl)N1CCOCC1 + Cl | -25.1 |
| CC(=O)N1CCOCC1 + C = CC + O=CN1CCOCC1 | 6.7 |
| FC(F)(F)n1cccn1 + O[N+](=O)[O-] = O=[N+]([O-])c1ccn(C(F)(F)F)n1 + O | -23.8 |
| FC(F)(F)n1cccn1 + ClCl = FC(F)(F)n1nccc1Cl + Cl | -22.5 |